Calculated geometry (gas phase, Å, at the energy minimum):

OCC[C@H]1CNCC[C@@H]2CCCC[C@@H]21, C12H23NO:

37
C12H23NO
O -2.9490 -1.9108 -0.6464
C -3.0967 -0.8368 0.2787
C -1.9313 -0.8507 1.2453
C -0.5233 -0.6820 0.6479
C -0.0210 -1.9860 0.0141
N 1.4394 -2.0123 -0.0322
C 2.0525 -1.5767 -1.2823
C 1.3549 -0.3749 -1.9094
C 0.9379 0.7560 -0.9664
C 2.0192 1.1523 0.0378
C 1.6168 2.4125 0.7999
C 0.2434 2.2629 1.4486
C -0.8064 1.8426 0.4216
C -0.4295 0.5339 -0.2890
H -3.7263 -1.9341 -1.2059
H -3.1447 0.1173 -0.2539
H -4.0259 -0.9504 0.8443
H -2.1139 -0.0589 1.9748
H -1.9605 -1.7908 1.8015
H 0.1466 -0.5207 1.4965
H -0.3438 -2.8107 0.6514
H -0.4882 -2.1518 -0.9609
H 1.7706 -2.9382 0.1921
H 2.0734 -2.3738 -2.0379
H 3.0912 -1.3188 -1.0644
H 0.4691 -0.7069 -2.4562
H 2.0390 0.0281 -2.6604
H 0.7792 1.6305 -1.6111
H 2.1902 0.3273 0.7317
H 2.9607 1.3243 -0.4914
H 2.3665 2.6543 1.5551
H 1.5860 3.2560 0.1025
H -0.0535 3.2035 1.9161
H 0.2977 1.5210 2.2496
H -1.7868 1.7672 0.8938
H -0.8880 2.6304 -0.3338
H -1.1456 0.3653 -1.1018

Rotational constants (GHz): 0.861, 0.615, 0.433

OCC[C@H]1CO[C@H](C#C[C@@H](Sc2nnsn2)C(O)(F)F)C1, C11H13F2N3O3S2:

34
C11H13F2N3O3S2
O 2.5041 -2.8827 -0.9685
C 3.1996 -2.1948 0.0645
C 3.1774 -0.6945 -0.1720
C 1.8018 -0.0720 0.0190
C 1.3553 0.0086 1.4954
O 1.1894 1.3951 1.8023
C 0.8118 2.0290 0.5902
C -0.6013 1.7595 0.2782
C -1.7392 1.4410 0.0364
C -3.0643 0.9093 -0.2317
S -3.1909 -0.7966 0.4269
C -2.0110 -1.5159 -0.6338
N -1.3399 -2.6270 -0.1843
N -0.5073 -3.0546 -1.0781
S -0.5739 -2.0750 -2.4083
N -1.7154 -1.0803 -1.8438
C -4.1707 1.7441 0.4047
O -4.1037 3.0048 -0.0712
F -4.0775 1.7298 1.7545
F -5.3772 1.1900 0.1255
C 1.7380 1.3920 -0.4433
H 1.6640 -3.2054 -0.6360
H 4.2290 -2.5536 0.0593
H 2.7740 -2.4365 1.0421
H 3.5268 -0.5122 -1.1908
H 3.8861 -0.2094 0.5063
H 1.0754 -0.6568 -0.5473
H 0.4119 -0.5187 1.6587
H 2.1015 -0.3799 2.1867
H 0.9722 3.0970 0.7191
H -3.2650 0.8770 -1.3017
H -4.7830 3.5308 0.3638
H 1.3813 1.5008 -1.4650
H 2.7205 1.8570 -0.3578

Rotational constants (GHz): 0.406, 0.185, 0.144

OCCC1COC1, C5H10O2:

17
C5H10O2
O -0.4807 -0.6339 -1.9476
C 0.5456 -1.1836 -1.1439
C 0.2354 -1.2137 0.3491
C -0.0567 0.1270 1.0181
C -1.2926 0.8697 0.4907
O -0.4545 1.7277 -0.3308
C 0.6973 1.3454 0.4633
H -0.5011 0.3145 -1.7701
H 0.6836 -2.2078 -1.4867
H 1.4901 -0.6599 -1.3210
H 1.0958 -1.6732 0.8438
H -0.6172 -1.8747 0.5207
H -0.0218 0.0147 2.1000
H -1.8066 1.4599 1.2509
H -2.0057 0.3039 -0.1039
H 1.5800 1.1797 -0.1509
H 0.9090 2.1043 1.2183

Rotational constants (GHz): 4.060, 2.350, 1.990

OCC[C@H]1COC[C@]1(S)[C@H](O)c1cc(O)nc2c1C[C@H]2O, C14H19NO5S:

40
C14H19NO5S
O -0.3500 2.3934 0.9490
C -0.9994 2.2539 -0.3108
C -2.1877 1.3340 -0.1114
C -1.8041 -0.1102 0.1899
C -2.9758 -0.8979 0.7957
O -2.8077 -2.2503 0.3760
C -2.4364 -2.1234 -0.9875
C -1.3583 -1.0231 -0.9976
S -1.3693 -0.1782 -2.6097
C 0.0224 -1.6728 -0.7132
O -0.0180 -2.4479 0.4713
C 1.1374 -0.6738 -0.5497
C 1.8289 -0.1422 -1.6371
C 2.8267 0.8259 -1.4430
O 3.4497 1.3022 -2.5441
N 3.2056 1.3209 -0.2674
C 2.5523 0.7597 0.7477
C 1.5697 -0.2065 0.6889
C 1.4200 -0.2766 2.1960
C 2.4887 0.8828 2.2607
O 3.6561 0.6753 3.0096
H 0.5186 2.7700 0.7956
H -0.3081 1.8429 -1.0519
H -1.3451 3.2267 -0.6695
H -2.7560 1.7199 0.7390
H -2.8457 1.3851 -0.9812
H -0.9890 -0.0931 0.9108
H -3.9298 -0.5195 0.4116
H -2.9922 -0.8792 1.8820
H -2.0710 -3.0867 -1.3422
H -3.2964 -1.8123 -1.5865
H -1.2687 -1.2993 -3.3363
H 0.2507 -2.3187 -1.5704
H -0.9347 -2.6824 0.6668
H 1.6127 -0.4519 -2.6480
H 4.1012 1.9371 -2.2270
H 1.7765 -1.2034 2.6412
H 0.4425 -0.0243 2.6035
H 2.0631 1.8214 2.6128
H 4.1206 -0.0777 2.6365

Rotational constants (GHz): 0.424, 0.235, 0.209